**Bonds broken and formed, calculated (gas phase, 298.15 K, bond dissociation enthalpies in kJ/mol, from a machine-learned potential, ±3 kJ/mol)**

Cc1ccc(CC(O)C(O)C(C)(C)C)cc1 + hydrogen fluoride (F) -> fluoromethane (CF) + Cc1ccc(CC(O)C(O)C(C)C)cc1: ΔH 61.4 kJ/mol
  broken: C-C in Cc1ccc(CC(O)C(O)C(C)(C)C)cc1 357.4, F-H in hydrogen fluoride (F) 570.3
  formed: C-F in fluoromethane (CF) 461.5, C-H in Cc1ccc(CC(O)C(O)C(C)C)cc1 404.8

N#CC(O)C(O)CC(F)F + chlorine (ClCl) -> hydrogen chloride (Cl) + N#CC(O)C(O)CC(F)(F)Cl: ΔH -116.9 kJ/mol
  broken: H-C in N#CC(O)C(O)CC(F)F 429.7, Cl-Cl in chlorine (ClCl) 242.0
  formed: H-Cl in hydrogen chloride (Cl) 431.1, C-Cl in N#CC(O)C(O)CC(F)(F)Cl 357.5

N#CCC(O)C(O)COc1ccccc1 + hydrogen fluoride (F) -> FCOc1ccccc1 + N#CCC(O)CO: ΔH 46.1 kJ/mol
  broken: C-C in N#CCC(O)C(O)COc1ccccc1 362.1, F-H in hydrogen fluoride (F) 570.3
  formed: C-F in FCOc1ccccc1 483.1, C-H in N#CCC(O)CO 403.2

N#CCCC(O)C(O)OC(F)(F)F + hydrogen chloride (Cl) -> OC(CCl)C(O)OC(F)(F)F + acetonitrile (CC#N): ΔH 31.0 kJ/mol
  broken: C-C in N#CCCC(O)C(O)OC(F)(F)F 353.2, Cl-H in hydrogen chloride (Cl) 431.1
  formed: C-Cl in OC(CCl)C(O)OC(F)(F)F 350.2, C-H in acetonitrile (CC#N) 403.1